# Isomers of C5H11O4P, computed (isolated molecules, 298.15 K, ±1.9 kJ/mol)

| isomer | relative enthalpy (kJ/mol) |
| --- | --- |
| C=CCCO[P@@](=O)(O)OC | 0.0 |
| CO[P@@](=O)(O)OCC1CC1 | 26.7 |
| COP(=O)(CC(C)=O)OC | 38.1 |
| C/C=C\OP(=O)(OC)OC | 43.0 |
| COP(=O)(CCC=O)OC | 66.5 |
| CO[P@@](C)(=O)OC[C@@H]1CO1 | 146.9 |